Distorted molecules, calculated positions (Å) and forces (eV/Å, ±0.009). Atoms in the order of the SMILES, hydrogens last

C[S@](=O)[C@@H]1N[C@H]1Cl

Energy above the relaxed shape: 0.498 eV

13
positions, forces
C 1.091 1.294 0.910 -0.532 -0.316 0.353
S -0.700 1.090 0.575 3.988 5.553 -6.528
O -1.296 0.314 1.530 -3.172 -4.953 5.630
C -0.417 0.042 -0.906 -0.238 -0.118 0.673
N -1.459 -0.966 -1.086 -0.070 -0.128 -0.042
C -0.159 -1.371 -0.598 0.031 -0.014 -0.091
Cl 0.829 -2.341 -1.665 0.001 -0.042 0.002
H 1.621 1.732 0.066 -0.230 -0.032 -0.089
H 1.475 0.304 1.143 0.171 0.014 0.036
H 1.163 1.948 1.775 0.074 -0.010 0.030
H -0.032 0.498 -1.808 -0.007 0.137 0.135
H -2.094 -0.939 -0.287 -0.037 -0.058 -0.083
H -0.074 -1.673 0.437 0.020 -0.031 -0.023

C=CC[C@H]1O[C@@H]1CC#N

Energy above the relaxed shape: 8.173 eV

18
positions, forces
C -3.197 -0.405 1.547 4.545 0.207 -2.268
C -2.311 -0.106 0.452 -6.329 -1.959 2.686
C -1.217 0.736 0.457 5.700 0.224 0.444
C 0.139 -0.262 0.056 -5.772 2.711 -1.757
O 0.115 -0.497 -1.621 0.085 1.207 3.237
C 1.031 0.331 -0.814 1.089 2.034 -4.735
C 2.342 -0.330 -0.878 0.304 -1.831 -3.010
C 3.222 0.471 -0.189 11.224 2.727 11.596
N 4.303 0.793 0.854 -8.501 -2.232 -8.325
H -2.580 -0.108 2.491 -2.325 -0.822 -0.931
H -3.982 -1.189 1.320 0.924 1.284 1.086
H -2.641 -0.393 -0.492 -0.584 -0.743 -1.659
H -0.917 0.788 1.562 -0.372 1.590 -1.286
H -1.292 1.674 -0.308 0.587 -2.156 2.279
H 0.182 -1.199 0.525 0.494 -0.841 0.719
H 1.064 1.520 -1.154 -0.356 -3.101 1.429
H 2.255 -1.466 -0.975 0.270 1.233 1.667
H 2.910 -0.245 -1.816 -0.981 0.467 -1.174

CN(/C=C\CCO)C[N+](=O)[O-]

Energy above the relaxed shape: 2.268 eV

23
positions, forces
C -0.440 0.864 1.392 -0.530 0.248 0.259
N -0.875 -0.493 0.964 0.107 2.423 0.311
C 0.020 -1.310 0.269 -4.194 -2.729 -0.063
C 1.264 -1.266 -0.090 1.626 6.140 1.761
C 2.225 0.015 0.007 0.368 -4.778 -3.442
C 2.248 0.683 -1.364 -2.340 2.993 5.644
O 1.042 1.386 -1.432 -4.519 -1.600 -2.011
C -2.260 -0.538 0.666 1.387 -5.303 -0.293
N -2.708 -0.045 -0.593 -0.912 4.103 -5.673
O -3.946 0.083 -0.819 2.615 -0.906 1.099
O -1.848 0.414 -1.451 -1.898 -1.664 2.460
H -1.263 1.332 1.971 0.139 -0.281 -0.642
H 0.312 0.747 2.171 0.476 0.050 -0.466
H -0.141 1.541 0.546 -0.088 -0.783 0.895
H -0.541 -2.276 0.016 0.873 1.163 0.376
H 1.688 -2.086 -0.446 1.626 -3.365 -1.693
H 3.202 -0.382 0.176 0.856 -0.403 0.360
H 2.022 0.646 0.754 -1.046 2.441 2.512
H 2.917 1.480 -1.375 1.794 1.044 -0.034
H 2.418 0.066 -2.088 0.862 -3.756 -4.394
H 0.204 0.739 -1.661 3.223 2.217 0.949
H -2.569 -1.660 0.568 0.473 1.667 0.375
H -2.904 -0.129 1.359 -0.899 1.079 1.709

O=[N+]([O-])c1ccc([C@H]2CN=NN2)cc1

Energy above the relaxed shape: 1.648 eV

22
positions, forces
O -1.972 -2.529 3.127 2.333 -2.190 1.271
N -2.471 -1.795 2.353 -0.024 2.794 -1.470
O -3.616 -1.479 2.416 -3.106 0.739 -0.454
C -1.660 -1.021 1.339 5.029 -5.108 3.092
C -0.245 -1.476 1.339 -3.051 3.887 -2.727
C 0.507 -0.743 0.387 -0.366 -1.623 1.124
C 0.021 0.220 -0.491 -2.492 -0.369 1.168
C 0.918 0.897 -1.424 -2.064 3.575 -2.446
C 1.786 2.009 -0.783 1.510 -2.779 -2.763
N 3.075 1.199 -0.802 1.859 5.290 4.740
N 3.052 0.222 -1.449 1.158 -3.451 -2.304
N 1.905 0.117 -2.137 -1.809 0.895 -0.384
C -1.372 0.562 -0.396 3.598 -1.983 1.253
C -2.134 -0.084 0.551 -3.408 1.760 -1.216
H 0.135 -2.231 1.955 0.338 -0.774 0.711
H 1.516 -1.036 0.305 1.197 -0.094 -0.154
H 0.277 1.464 -2.195 0.680 -1.107 0.968
H 1.974 2.867 -1.419 -0.229 0.066 -0.121
H 1.552 2.289 0.184 -0.457 0.408 1.883
H 1.636 -0.800 -2.306 -0.283 -1.925 -0.427
H -1.740 1.322 -0.958 -1.182 1.904 -1.670
H -3.220 0.110 0.635 0.769 0.086 -0.073

CC(C)CC[C@H]([SiH3])Cl

Energy above the relaxed shape: 0.236 eV

23
positions, forces
C 1.033 0.462 -2.678 -0.088 0.255 -0.426
C 0.708 0.432 -1.195 0.023 0.228 0.319
C 1.996 0.503 -0.359 -0.940 2.157 0.015
C -0.123 -0.807 -0.846 1.233 -1.083 -1.516
C -0.483 -0.990 0.576 -1.013 -0.055 2.307
C -1.266 0.178 1.229 0.582 0.534 -1.004
Si -1.792 -0.059 3.006 0.571 -0.040 -0.513
Cl -2.765 0.489 0.265 -0.185 0.028 0.041
H 1.657 -0.382 -2.956 0.138 -0.186 -0.010
H 0.124 0.403 -3.290 0.137 0.031 0.167
H 1.572 1.377 -2.978 -0.222 -0.309 0.259
H 0.110 1.320 -0.981 -0.070 0.064 0.080
H 1.770 0.636 0.715 0.265 -0.358 -0.459
H 2.579 1.403 -0.664 -0.336 -0.625 0.185
H 2.581 -0.346 -0.562 0.874 -1.213 0.082
H 0.504 -1.706 -1.170 -0.801 0.903 0.338
H -1.030 -0.833 -1.449 0.009 0.067 -0.129
H 0.381 -1.122 1.226 0.329 -0.015 -0.134
H -1.095 -1.895 0.763 0.275 0.276 -0.480
H -0.687 1.116 1.107 -0.242 -0.469 0.178
H -0.569 -0.239 3.776 0.312 -0.065 0.333
H -2.515 1.091 3.481 -0.357 0.493 0.204
H -2.579 -1.259 3.036 -0.495 -0.616 0.162

C=C[C@H](OC(=O)CCC)[C@@H]1CO1

Energy above the relaxed shape: 0.424 eV

26
positions, forces
C -1.863 0.072 -1.628 -2.634 -1.685 0.367
C -0.717 0.510 -2.040 2.177 1.164 -1.160
C 0.415 1.023 -1.174 -0.813 0.709 -0.107
O 0.140 0.739 0.207 0.323 0.350 -0.564
C 0.593 -0.444 0.614 -0.675 -0.730 2.035
O 1.148 -1.268 -0.046 0.488 -0.185 -0.981
C 0.291 -0.675 2.098 -0.564 2.621 -0.128
C 0.242 -2.086 2.498 0.047 -1.360 2.137
C -0.925 -2.868 1.904 -0.336 0.189 1.717
C 0.549 2.543 -1.280 -1.824 -1.287 0.147
C 1.384 3.094 -2.327 -0.123 0.200 1.287
O 1.748 3.097 -0.910 1.212 0.257 -0.255
H -2.066 -0.095 -0.578 -0.058 0.229 0.033
H -2.646 -0.308 -2.330 0.865 0.549 0.625
H -0.538 0.583 -3.113 0.085 0.055 0.201
H 1.349 0.577 -1.465 0.388 -0.300 -0.038
H -0.669 -0.163 2.357 0.635 -0.254 -0.338
H 1.064 -0.094 2.652 -0.359 -0.470 -0.289
H 0.201 -2.129 3.643 -0.052 0.039 -1.482
H 1.186 -2.534 2.240 0.340 -0.442 -0.199
H -0.878 -2.831 0.857 0.037 -0.201 -1.508
H -1.868 -2.405 2.215 0.089 0.018 -0.079
H -0.979 -3.905 2.262 0.272 0.278 -0.239
H -0.341 3.056 -0.910 0.155 0.063 -0.274
H 1.207 4.054 -2.712 -0.361 1.051 -0.376
H 1.955 2.460 -2.940 0.686 -0.862 -0.535